Calculated reaction enthalpies from bond strengths (isolated molecules, 298.15 K, bond dissociation enthalpies in kcal/mol, machine-learned potential, ±0.5 kcal/mol)

CC(=O)CC=CCC(C)C + chlorine (ClCl) -> CC(C)CC=CCl + CC(=O)CCl; broken C-C in CC(=O)CC=CCC(C)C 95.2, Cl-Cl in chlorine (ClCl) 57.8; formed C-Cl in CC(C)CC=CCl 95.8, C-Cl in CC(=O)CCl 76.2; ΔH 153.0 - 172.0 = -19.0 kcal/mol